Conformers of CP(C)[C@H]1C[C@]2(/C=N\O)CCC[C@H](OC(F)(F)F)[C@@H]2N1, calculated (isolated molecules, atoms numbered as in the SMILES, hydrogens last, from a machine-learned potential, ±0.4 kJ/mol):

conformer,shape,energy above the lowest (kJ/mol)
1,C1-P2-C4-C5 -75°; C5-C6-C7-N8 -57°; C7-N8-O9-H31 179°; C12-C13-O14-C15 106°; C13-O14-C15-F16 -178°; C5 on C6 equatorial; C7 on C6 axial; O14 on C13 equatorial; N20 on C19 axial,0.0
2,C1-P2-C4-C5 169°; C5-C6-C7-N8 -57°; C7-N8-O9-H31 179°; C12-C13-O14-C15 171°; C13-O14-C15-F16 -42°; C5 on C6 equatorial; C7 on C6 axial; O14 on C13 equatorial; N20 on C19 axial,2.1
3,C1-P2-C4-C5 168°; C5-C6-C7-N8 -57°; C7-N8-O9-H31 179°; C12-C13-O14-C15 70°; C13-O14-C15-F16 -76°; C5 on C6 equatorial; C7 on C6 axial; O14 on C13 equatorial; N20 on C19 axial,2.6
4,C1-P2-C4-C5 -175°; C5-C6-C7-N8 -58°; C7-N8-O9-H31 179°; C12-C13-O14-C15 134°; C13-O14-C15-F16 -63°; C5 on C6 equatorial; C7 on C6 axial; O14 on C13 equatorial; N20 on C19 axial,7.5